A distorted molecule: calculated positions (Å), relaxed positions (Å), forces (meV/Å, ±9) and work on the way back, half of force times distance (meV); atoms in the order of the SMILES, hydrogens last

C/C(=C/c1ccncc1)Cc1ccccc1:

atom x y z x0 y0 z0 Fx Fy Fz work
C1 2.670 0.918 -0.779 2.670 0.918 -0.779 14 0 22 0
C2 1.190 0.974 -0.548 1.190 0.974 -0.548 81 -85 -247 0
C3 0.656 1.908 0.255 0.656 1.908 0.255 -54 14 -11 0
C4 -0.763 2.102 0.588 -0.763 2.102 0.588 -2 3 -6 0
C5 -1.659 1.057 0.822 -1.659 1.057 0.822 -24 10 -2 0
C6 -2.981 1.352 1.137 -2.981 1.352 1.137 -3 2 2 0
N7 -3.470 2.590 1.242 -3.470 2.590 1.242 24 -14 -7 0
C8 -2.604 3.587 1.036 -2.604 3.587 1.036 -37 -5 14 0
C9 -1.267 3.398 0.722 -1.267 3.398 0.722 42 0 -8 0
C10 0.392 -0.055 -1.297 0.392 -0.055 -1.297 1127 -94 -2919 0
C11 0.481 -1.455 -0.725 0.481 -1.455 -0.725 84 17 -250 0
C12 0.806 -1.686 0.611 0.806 -1.686 0.611 10 51 12 0
C13 0.851 -2.982 1.118 0.851 -2.982 1.118 -2 -12 -1 0
C14 0.571 -4.065 0.295 0.571 -4.065 0.295 1 -7 40 0
C15 0.246 -3.845 -1.039 0.246 -3.845 -1.039 -26 -12 -45 0
C16 0.206 -2.552 -1.543 0.206 -2.552 -1.543 -28 -48 17 0
H17 3.058 -0.069 -0.520 3.058 -0.069 -0.520 -1 4 -3 0
H18 2.897 1.081 -1.834 2.897 1.081 -1.834 -14 0 -1 0
H19 3.199 1.664 -0.190 3.199 1.664 -0.190 8 8 21 0
H20 1.329 2.644 0.684 1.329 2.644 0.684 3 -15 0 0
H21 -1.338 0.025 0.789 -1.338 0.025 0.789 6 -10 4 0
H22 -3.682 0.548 1.321 -3.682 0.548 1.321 7 7 -2 0
H23 -3.004 4.588 1.130 -3.004 4.588 1.130 4 6 0 0
H24 -0.621 4.253 0.571 -0.621 4.253 0.571 -7 -7 2 0
H25 -0.656 0.243 -1.354 -0.656 0.243 -1.354 75 -6 -195 0
H26 0.837 -0.096 -2.531 0.762 -0.089 -2.325 -1313 145 3554 416
H27 1.031 -0.847 1.258 1.031 -0.847 1.258 -1 -6 -1 0
H28 1.108 -3.142 2.156 1.108 -3.142 2.156 -6 8 -11 0
H29 0.607 -5.072 0.688 0.607 -5.072 0.688 4 11 -3 0
H30 0.029 -4.683 -1.689 0.029 -4.683 -1.689 7 23 14 0
H31 -0.043 -2.388 -2.585 -0.043 -2.388 -2.585 23 13 14 0

Sum of the work: 416 meV. Energy above the relaxed shape: 512 meV